**Bond dissociation enthalpies, calculated (isolated molecules, 298.15 K, ±0.5 kcal/mol)**

**COc1cnc(N(C)C)nc1**

bond: radicals formed, bond dissociation enthalpy (kcal/mol)
- C-O: [CH3] (methyl radical) + CN(C)c1ncc([O])cn1, 57.3
- C-N: C[N]c1ncc(OC)cn1 + [CH3] (methyl radical), 79.0
- C-H: [CH2]N(C)c1ncc(OC)cn1 + [H] (hydrogen atom), 90.9
- C-H: [CH2]Oc1cnc(N(C)C)nc1 + [H] (hydrogen atom), 97.3
- C-O: C[O] (methoxy radical) + CN(C)c1nc[c]cn1, 100.7
- C-N: COc1cn[c]nc1 + C[N]C, 101.3
- C-H: COc1[c]nc(N(C)C)nc1 + [H] (hydrogen atom), 104.4

**COc1cnc(O)nc1**

- C-O: [CH3] (methyl radical) + [O]c1cnc(O)nc1, 63.6
- O-H: COc1cnc([O])nc1 + [H] (hydrogen atom), 96.4
- C-H: [CH2]Oc1cnc(O)nc1 + [H] (hydrogen atom), 98.0
- C-O: C[O] (methoxy radical) + Oc1nc[c]cn1, 101.6
- C-H: COc1[c]nc(O)nc1 + [H] (hydrogen atom), 105.6
- C-O: COc1cn[c]nc1 + [OH] (hydroxyl radical), 117.1

**COc1cnc(OC(C)=O)nc1**

- C-O: [CH3] (methyl radical) + CC(=O)Oc1ncc([O])cn1, 67.0
- C-O: COc1cnc([O])nc1 + C[C]=O (acetyl radical), 80.7
- C-C: COc1cnc(O[C]=O)nc1 + [CH3] (methyl radical), 93.4
- C-H: [CH2]Oc1cnc(OC(C)=O)nc1 + [H] (hydrogen atom), 98.4
- C-H: [CH2]C(=O)Oc1ncc(OC)cn1 + [H] (hydrogen atom), 98.7
- C-O: COc1cn[c]nc1 + CC([O])=O, 101.4
- C-O: C[O] (methoxy radical) + CC(=O)Oc1nc[c]cn1, 102.5
- C-H: COc1[c]nc(OC(C)=O)nc1 + [H] (hydrogen atom), 106.2

**COc1cnc(OC)nc1**

- C-O: [CH3] (methyl radical) + COc1ncc([O])cn1, 63.0
- C-O: COc1cnc([O])nc1 + [CH3] (methyl radical), 73.1
- C-H: [CH2]Oc1cnc(OC)nc1 + [H] (hydrogen atom), 97.9
- C-H: [CH2]Oc1ncc(OC)cn1 + [H] (hydrogen atom), 98.5
- C-O: C[O] (methoxy radical) + COc1nc[c]cn1, 101.6
- C-H: COc1[c]nc(OC)nc1 + [H] (hydrogen atom), 105.3
- C-O: COc1cn[c]nc1 + C[O] (methoxy radical), 106.7

**COc1cnc(S(C)(=O)=O)nc1**

- C-O: [CH3] (methyl radical) + CS(=O)(=O)c1ncc([O])cn1, 69.4
- C-S: COc1cnc([S](=O)=O)nc1 + [CH3] (methyl radical), 73.9
- C-S: COc1cn[c]nc1 + C[S](=O)=O, 75.2
- C-H: [CH2]Oc1cnc(S(C)(=O)=O)nc1 + [H] (hydrogen atom), 99.0
- C-O: C[O] (methoxy radical) + CS(=O)(=O)c1nc[c]cn1, 103.2
- C-H: [CH2]S(=O)(=O)c1ncc(OC)cn1 + [H] (hydrogen atom), 105.2
- C-H: COc1[c]nc(S(C)(=O)=O)nc1 + [H] (hydrogen atom), 106.2

**COc1cnc(S)nc1**

- C-O: [CH3] (methyl radical) + [O]c1cnc(S)nc1, 63.6
- C-S: COc1cn[c]nc1 + [SH] (sulfanyl radical), 87.3
- S-H: COc1cnc([S])nc1 + [H] (hydrogen atom), 88.6
- C-H: [CH2]Oc1cnc(S)nc1 + [H] (hydrogen atom), 98.3
- C-O: C[O] (methoxy radical) + Sc1nc[c]cn1, 101.9
- C-H: COc1[c]nc(S)nc1 + [H] (hydrogen atom), 105.5